Bond lengths and angles, computed (isolated molecules, atoms numbered as in the SMILES, hydrogens last)

C[C@H]1CCC=C1c1ccc(N)cc1

bond	length (Å)
C1-C2	1.528
C2-C3	1.539
C3-C4	1.537
C4-C5	1.503
C5=C6	1.343
C6-C7	1.469
C7:C8	1.401
C8:C9	1.383
C9:C10	1.398
C10-N11	1.397
C10:C12	1.393
C12:C13	1.389
C6-C2	1.518
C13:C7	1.397
C1-H14	1.090
C1-H15	1.090
C1-H16	1.091
C2-H17	1.092
C3-H18	1.090
C3-H19	1.090
C4-H20	1.090
C4-H21	1.094
C5-H22	1.081
C8-H23	1.081
C9-H24	1.083
N11-H25	1.006
N11-H26	1.006
C12-H27	1.083
C13-H28	1.081

angle	value (degrees)
C1-C2-C3	112.4
C1-C2-C6	110.9
C3-C2-C6	102.7
C2-C3-C4	105.3
C3-C4-C5	102.5
C4-C5-C6	112.4
C5-C6-C7	127.0
C5-C6-C2	110.4
C7-C6-C2	122.4
C6-C7-C8	121.7
C6-C7-C13	121.2
C8-C7-C13	117.0
C7-C8-C9	121.7
C8-C9-C10	120.6

C[C@H]1CCC=C1c1ccco1

bond	length (Å)
C1-C2	1.528
C2-C3	1.540
C3-C4	1.539
C4-C5	1.503
C5=C6	1.342
C6-C7	1.442
C7:C8	1.364
C8:C9	1.430
C9:C10	1.355
C10:O11	1.359
C6-C2	1.514
O11:C7	1.365
C1-H12	1.091
C1-H13	1.089
C1-H14	1.090
C2-H15	1.092
C3-H16	1.090
C3-H17	1.089
C4-H18	1.090
C4-H19	1.094
C5-H20	1.080
C8-H21	1.076
C9-H22	1.075
C10-H23	1.074

angle	value (degrees)
C1-C2-C3	112.3
C1-C2-C6	111.3
C3-C2-C6	102.0
C2-C3-C4	105.4
C3-C4-C5	102.7
C4-C5-C6	111.6
C5-C6-C7	127.0
C5-C6-C2	111.5
C7-C6-C2	121.4
C6-C7-C8	132.1
C6-C7-O11	118.2
C8-C7-O11	109.7
C7-C8-C9	106.6
C8-C9-C10	105.9